Electron affinities of radicals, calculated (isolated molecules, 298.15 K, from a machine-learned potential, ±0.5 kcal/mol)

radical	anion	electron affinity (kcal/mol)
C=CC1CO[C](C#N)C1	C=CC1CO[C-](C#N)C1	26.0
[CH2]C(=O)Oc1c[nH]c(CC)n1	[CH2-]C(=O)Oc1c[nH]c(CC)n1	44.3
[CH2]C(=O)OC1CN(C=C)CCO1	C=CN1CCOC(OC([CH2-])=O)C1	46.9
[CH2]C(=O)c1ncccc1C(C)(C)C	[CH2-]C(=O)c1ncccc1C(C)(C)C	48.8
O=C(O)c1cccc(C(=O)[CH]F)c1	O=C(O)c1cccc(C(=O)[CH-]F)c1	52.7
C=Cc1ccc([O])cc1	C=Cc1ccc([O-])cc1	54.5
CCC1=NC(OC(C)=O)=C[N]1	CCc1nc(OC(C)=O)c[n-]1	62.6
[O]C(=O)c1cccc(C(=O)CF)c1	O=C([O-])c1cccc(C(=O)CF)c1	93.2